Calculated proton affinities (gas phase, 298.15 K, ±0.6 kcal/mol)

NC(=O)C1OCCC1S

ion formed: atom; proton affinity (kcal/mol)
NC(=[OH+])C1OCCC1S: O; 214.6

NC(=O)C=CC1OCc2nncnc2O1

NC(=O)C=CC1OCc2n[nH+]cnc2O1: N; 222.1
NC(=O)C=CC1OCc2[nH+]ncnc2O1: N; 216.7
NC(=O)C=CC1OCc2nnc[nH+]c2O1: N; 212.1
NC(=[OH+])C=CC1OCc2nncnc2O1: O; 211.2

NC(=O)C=Cc1ccc(NCCO)nc1

NC(=O)C=Cc1ccc(NCCO)[nH+]c1: N; 236.2
NC(=[OH+])C=Cc1ccc(NCCO)nc1: O; 223.0
NC(=O)C=Cc1ccc([NH2+]CCO)nc1: N; 218.8